Reaction energies (computed, gas phase, 298.15 K, ±4 kJ/mol)

| reaction | type | ΔH (kJ/mol) |
| --- | --- | --- |
| CN(c1ccc2c[nH]nc2c1)c1ccccn1 + O[N+](=O)[O-] (nitric acid) -> CN(c1ccccn1)c1cc2n[nH]cc2cc1[N+](=O)[O-] + O (water) | nitration of the aromatic ring with nitric acid | -114 |
| CN(c1ccc2c[nH]nc2c1)c1ccccn1 + ClCl (chlorine) -> CN(c1ccc2c[nH]nc2c1)c1ccc(Cl)cn1 + Cl (hydrogen chloride) | chlorination of the aromatic ring | -119 |
| CN(c1ccc2c[nH]nc2c1)c1ccccn1 + O[N+](=O)[O-] (nitric acid) -> CN(c1ccc2c([N+](=O)[O-])[nH]nc2c1)c1ccccn1 + O (water) | nitration of the aromatic ring with nitric acid | -117 |
| CN(c1ccc2c[nH]nc2c1)c1ccccn1 + ClCl (chlorine) -> CN(c1ccc2c[nH]nc2c1)c1cc(Cl)ccn1 + Cl (hydrogen chloride) | chlorination of the aromatic ring | -125 |
| CN(c1ccc2c[nH]nc2c1)c1ccccn1 + ClCl (chlorine) -> ClCN(c1ccc2c[nH]nc2c1)c1ccccn1 + Cl (hydrogen chloride) | chlorination of a saturated carbon | -135 |
| CN(c1ccc2cnnnc2c1)C1CCCOCC1 + O[N+](=O)[O-] (nitric acid) -> CN(c1cc([N+](=O)[O-])c2cnnnc2c1)C1CCCOCC1 + O (water) | nitration of the aromatic ring with nitric acid | -107 |
| CN(c1ccc2cnnnc2c1)C1CCCOCC1 + ClCl (chlorine) -> CN(c1ccc2c(Cl)nnnc2c1)C1CCCOCC1 + Cl (hydrogen chloride) | chlorination of the aromatic ring | -123 |
| CN(c1ccc2cnnnc2c1)C1CCCOCC1 + ClCl (chlorine) -> CN(c1ccc2cnnnc2c1)C1(Cl)CCCOCC1 + Cl (hydrogen chloride) | chlorination of a saturated carbon | -127 |
| CN(c1ccc2cnnnc2c1)C1CCCOCC1 + ClCl (chlorine) -> CN(c1ccc2cnnnc2c1)C1CCCOC(Cl)C1 + Cl (hydrogen chloride) | chlorination of a saturated carbon | -146 |
| CN(c1ccc2cnnnc2c1)C1CCCOCC1 + ClCl (chlorine) -> CN(c1ccc2cnnnc2c1Cl)C1CCCOCC1 + Cl (hydrogen chloride) | chlorination of the aromatic ring | -97 |
| CN(c1ccc2cnnnc2c1)C1CCCOCC1 + O[N+](=O)[O-] (nitric acid) -> CN(c1ccc2c([N+](=O)[O-])nnnc2c1)C1CCCOCC1 + O (water) | nitration of the aromatic ring with nitric acid | -102 |